## Computed conformers (gas phase, atoms numbered as in the SMILES, hydrogens last, ±0.1 kcal/mol)

### CN(C(=O)O)c1ccc(O)cc1

| conformer | shape | ΔE (kcal/mol) |
| --- | --- | --- |
| 1 | C1-N2-C3-O4 -6°; N2-C3-O5-H16 -180°; C1-N2-C6-C7 -45°; C8-C9-O10-H19 0° | 0.00 |
| 2 | C1-N2-C3-O4 176°; N2-C3-O5-H16 -179°; C1-N2-C6-C7 -34°; C8-C9-O10-H19 -179° | 0.13 |
| 3 | C1-N2-C3-O4 -8°; N2-C3-O5-H16 -3°; C1-N2-C6-C7 120°; C8-C9-O10-H19 0° | 3.72 |

### CN(C(=O)O)c1sc(/N=C/c2ncns2)nc1C(=O)CCl

| conformer | shape | ΔE (kcal/mol) |
| --- | --- | --- |
| 1 | C1-N2-C3-O4 -170°; N2-C3-O5-H25 -180°; C1-N2-C6-S7 136°; S7-C8-N9-C10 -168°; N9-C10-C11-N12 -179° | 0.00 |
| 2 | C1-N2-C3-O4 11°; N2-C3-O5-H25 -179°; C1-N2-C6-S7 -95°; S7-C8-N9-C10 -179°; N9-C10-C11-N12 -179° | 0.40 |
| 3 | C1-N2-C3-O4 1°; N2-C3-O5-H25 180°; C1-N2-C6-S7 -119°; S7-C8-N9-C10 164°; N9-C10-C11-N12 179° | 0.81 |
| 4 | C1-N2-C3-O4 -171°; N2-C3-O5-H25 180°; C1-N2-C6-S7 136°; S7-C8-N9-C10 22°; N9-C10-C11-N12 -179° | 1.79 |
| 5 | C1-N2-C3-O4 -177°; N2-C3-O5-H25 178°; C1-N2-C6-S7 52°; S7-C8-N9-C10 174°; N9-C10-C11-N12 180° | 1.80 |

### CN(C(=O)O)c1sc(/N=C\c2ncns2)nc1C(=O)CCl

| conformer | shape | ΔE (kcal/mol) |
| --- | --- | --- |
| 1 | C1-N2-C3-O4 170°; N2-C3-O5-H25 180°; C1-N2-C6-S7 -136°; S7-C8-N9-C10 146°; N9-C10-C11-N12 -161° | 0.00 |
| 2 | C1-N2-C3-O4 -7°; N2-C3-O5-H25 180°; C1-N2-C6-S7 114°; S7-C8-N9-C10 150°; N9-C10-C11-N12 -162° | 0.87 |
| 3 | C1-N2-C3-O4 -171°; N2-C3-O5-H25 -180°; C1-N2-C6-S7 136°; S7-C8-N9-C10 139°; N9-C10-C11-N12 -162° | 0.94 |
| 4 | C1-N2-C3-O4 -174°; N2-C3-O5-H25 180°; C1-N2-C6-S7 122°; S7-C8-N9-C10 104°; N9-C10-C11-N12 -170° | 1.75 |

### CN(C(=O)O[C@@H]1CCCCCO1)[C@@H]1COCc2ccccc21

| conformer | shape | ΔE (kcal/mol) |
| --- | --- | --- |
| 1 | C1-N2-C3-O4 10°; N2-C3-O5-C6 -170°; C3-O5-C6-C7 -165°; C1-N2-C13-C14 77° | 0.00 |
| 2 | C1-N2-C3-O4 -175°; N2-C3-O5-C6 -172°; C3-O5-C6-C7 -162°; C1-N2-C13-C14 70° | 0.24 |
| 3 | C1-N2-C3-O4 179°; N2-C3-O5-C6 -172°; C3-O5-C6-C7 -159°; C1-N2-C13-C14 60° | 1.32 |
| 4 | C1-N2-C3-O4 -170°; N2-C3-O5-C6 -173°; C3-O5-C6-C7 -155°; C1-N2-C13-C14 71° | 2.09 |
| 5 | C1-N2-C3-O4 180°; N2-C3-O5-C6 179°; C3-O5-C6-C7 -87°; C1-N2-C13-C14 61° | 2.82 |

### CN(C(=O)c1cc(O)oc1CN)[C@@]12CC[C@@H](CO)N[C@@H]1C2

| conformer | shape | ΔE (kcal/mol) |
| --- | --- | --- |
| 1 | C1-N2-C3-O4 4°; N2-C3-C5-C6 66°; C6-C7-O8-H26 -101°; O9-C10-C11-N12 -170°; C10-C11-N12-H29 180°; hydrogen bond O8-H···O18 1.98 Å; hydrogen bond O18-H···N19 2.08 Å | 0.00 |
| 2 | C1-N2-C3-O4 -154°; N2-C3-C5-C6 36°; C6-C7-O8-H26 177°; O9-C10-C11-N12 -142°; C10-C11-N12-H29 -73°; hydrogen bond N12-H···O4 2.13 Å; hydrogen bond O18-H···N19 2.24 Å | 3.69 |
| 3 | C1-N2-C3-O4 8°; N2-C3-C5-C6 -29°; C6-C7-O8-H26 -173°; O9-C10-C11-N12 -99°; C10-C11-N12-H29 -61° | 4.34 |
| 4 | C1-N2-C3-O4 4°; N2-C3-C5-C6 28°; C6-C7-O8-H26 -14°; O9-C10-C11-N12 98°; C10-C11-N12-H29 60° | 4.73 |
| 5 | C1-N2-C3-O4 3°; N2-C3-C5-C6 36°; C6-C7-O8-H26 178°; O9-C10-C11-N12 -137°; C10-C11-N12-H29 170°; hydrogen bond N12-H···O4 2.14 Å | 6.22 |

### CN(C(=O)c1cccc([N+](=O)[O-])c1)c1nccc(C(N)=O)n1

| conformer | shape | ΔE (kcal/mol) |
| --- | --- | --- |
| 1 | C1-N2-C3-O4 -16°; N2-C3-C5-C6 147°; C8-C9-N10-O11 1°; C1-N2-C14-N15 -25°; C17-C18-C19-N20 -174° | 0.00 |
| 2 | C1-N2-C3-O4 14°; N2-C3-C5-C6 40°; C8-C9-N10-O11 4°; C1-N2-C14-N15 31°; C17-C18-C19-N20 178° | 0.26 |
| 3 | C1-N2-C3-O4 -17°; N2-C3-C5-C6 149°; C8-C9-N10-O11 179°; C1-N2-C14-N15 149°; C17-C18-C19-N20 180° | 1.12 |